Calculated bond dissociation enthalpies (gas phase, 298.15 K, machine-learned potential, ±0.5 kcal/mol)

O=C1OC(S)CC1Cl

| bond | radicals formed | bond dissociation enthalpy (kcal/mol) |
| --- | --- | --- |
| C-S | O=C1O[CH]CC1Cl + [SH] (sulfanyl radical) | 73.2 |
| C-Cl | O=C1[CH]CC(S)O1 + [Cl] (chlorine atom) | 75.2 |
| S-H | O=C1OC([S])CC1Cl + [H] (hydrogen atom) | 87.9 |
| C-H | O=C1OC(S)C[C]1Cl + [H] (hydrogen atom) | 90.5 |
| C-H | O=C1O[C](S)CC1Cl + [H] (hydrogen atom) | 94.6 |
| C-H | O=C1OC(S)[CH]C1Cl + [H] (hydrogen atom) | 98.8 |

O=C1OC(S)CC1O

| bond | radicals formed | bond dissociation enthalpy (kcal/mol) |
| --- | --- | --- |
| C-S | O=C1O[CH]CC1O + [SH] (sulfanyl radical) | 73.2 |
| C-H | O=C1OC(S)C[C]1O + [H] (hydrogen atom) | 84.9 |
| S-H | O=C1OC([S])CC1O + [H] (hydrogen atom) | 88.2 |
| C-O | O=C1[CH]CC(S)O1 + [OH] (hydroxyl radical) | 89.6 |
| C-H | O=C1O[C](S)CC1O + [H] (hydrogen atom) | 94.5 |
| C-H | O=C1OC(S)[CH]C1O + [H] (hydrogen atom) | 100.8 |
| O-H | [O]C1CC(S)OC1=O + [H] (hydrogen atom) | 108.9 |

O=CC1CC(S)OC1=O

| bond | radicals formed | bond dissociation enthalpy (kcal/mol) |
| --- | --- | --- |
| C-S | O=CC1C[CH]OC1=O + [SH] (sulfanyl radical) | 73.2 |
| C-C | [CH]=O (formyl radical) + O=C1[CH]CC(S)O1 | 77.4 |
| S-H | O=CC1CC([S])OC1=O + [H] (hydrogen atom) | 88.6 |
| C-H | O=C[C]1CC(S)OC1=O + [H] (hydrogen atom) | 88.7 |
| C-H | O=[C]C1CC(S)OC1=O + [H] (hydrogen atom) | 92.3 |
| C-H | O=CC1C[C](S)OC1=O + [H] (hydrogen atom) | 94.6 |
| C-H | O=CC1[CH]C(S)OC1=O + [H] (hydrogen atom) | 99.3 |

O=CC1CCC(=O)O1

| bond | radicals formed | bond dissociation enthalpy (kcal/mol) |
| --- | --- | --- |
| C-C | [CH]=O (formyl radical) + O=C1CC[CH]O1 | 79.3 |
| C-H | O=C[C]1CCC(=O)O1 + [H] (hydrogen atom) | 83.4 |
| C-H | O=[C]C1CCC(=O)O1 + [H] (hydrogen atom) | 90.5 |
| C-H | O=CC1C[CH]C(=O)O1 + [H] (hydrogen atom) | 95.1 |
| C-H | O=CC1[CH]CC(=O)O1 + [H] (hydrogen atom) | 98.5 |

C#CC(=O)CC(=O)O

| bond | radicals formed | bond dissociation enthalpy (kcal/mol) |
| --- | --- | --- |
| C-C | C#C[C]=O + [CH2]C(=O)O | 76.7 |
| C-C | C#CC([CH2])=O + O=[C]O | 83.4 |
| C-H | C#CC(=O)[CH]C(=O)O + [H] (hydrogen atom) | 91.1 |
| C-O | C#CC(=O)C[C]=O + [OH] (hydroxyl radical) | 109.1 |
| O-H | C#CC(=O)CC([O])=O + [H] (hydrogen atom) | 110.7 |
| C-C | [C]#C + O=[C]CC(=O)O | 114.8 |
| C-H | [C]#CC(=O)CC(=O)O + [H] (hydrogen atom) | 132.8 |

C=CCC(=O)CC(=O)O

| bond | radicals formed | bond dissociation enthalpy (kcal/mol) |
| --- | --- | --- |
| C-C | [CH2]C=C (allyl radical) + O=[C]CC(=O)O | 70.1 |
| C-C | C=CC[C]=O + [CH2]C(=O)O | 78.1 |
| C-H | C=C[CH]C(=O)CC(=O)O + [H] (hydrogen atom) | 80.0 |
| C-C | [CH2]C(=O)CC=C + O=[C]O | 85.2 |
| C-H | C=CCC(=O)[CH]C(=O)O + [H] (hydrogen atom) | 91.4 |
| C-C | [CH]=C (vinyl radical) + [CH2]C(=O)CC(=O)O | 94.4 |
| C-H | C=[C]CC(=O)CC(=O)O + [H] (hydrogen atom) | 108.4 |
| C-O | C=CCC(=O)C[C]=O + [OH] (hydroxyl radical) | 109.0 |
| O-H | C=CCC(=O)CC([O])=O + [H] (hydrogen atom) | 110.1 |
| C-H | [CH]=CCC(=O)CC(=O)O + [H] (hydrogen atom) | 111.5 |

N#CC(=O)CC(=O)O

| bond | radicals formed | bond dissociation enthalpy (kcal/mol) |
| --- | --- | --- |
| C-C | N#C[C]=O + [CH2]C(=O)O | 79.6 |
| C-C | [CH2]C(=O)C#N + O=[C]O | 82.1 |
| C-H | N#CC(=O)[CH]C(=O)O + [H] (hydrogen atom) | 93.0 |
| C-C | [C]#N + O=[C]CC(=O)O | 104.4 |
| C-O | N#CC(=O)C[C]=O + [OH] (hydroxyl radical) | 109.6 |
| O-H | N#CC(=O)CC([O])=O + [H] (hydrogen atom) | 112.3 |

C#CC(=O)CCC=O

| bond | radicals formed | bond dissociation enthalpy (kcal/mol) |
| --- | --- | --- |
| C-C | C#CC([CH2])=O + [CH2]C=O | 77.9 |
| C-C | C#CC(=O)C[CH2] + [CH]=O (formyl radical) | 84.4 |
| C-C | C#C[C]=O + [CH2]CC=O | 84.6 |
| C-H | C#CC(=O)CC[C]=O + [H] (hydrogen atom) | 90.2 |
| C-H | C#CC(=O)C[CH]C=O + [H] (hydrogen atom) | 92.2 |
| C-H | C#CC(=O)[CH]CC=O + [H] (hydrogen atom) | 92.6 |
| C-C | [C]#C + O=[C]CCC=O | 115.8 |
| C-H | [C]#CC(=O)CCC=O + [H] (hydrogen atom) | 132.3 |